# Reaction energies, calculated (gas phase, 298.15 K, from a machine-learned potential, ±0.7 kcal/mol)

reaction	type	reaction enthalpy (kcal/mol)	Gibbs energy of reaction (kcal/mol)
Clc1cocc1-c1ccccc1 + O[N+](=O)[O-] (nitric acid) -> O=[N+]([O-])c1occ(Cl)c1-c1ccccc1 + O (water)	nitration of the aromatic ring with nitric acid	-22.9	-21.5
Clc1cocc1-c1ccccc1 + O[N+](=O)[O-] (nitric acid) -> O=[N+]([O-])c1ccccc1-c1cocc1Cl + O (water)	nitration of the aromatic ring with nitric acid	-26.5	-24.7
Clc1cocc1C1CC1 + ClCl (chlorine) -> Clc1cocc1C1CC1Cl + Cl (hydrogen chloride)	chlorination of a saturated carbon	-27.9	-27.3
Clc1cocc1C1CC1 + [H][H] (hydrogen) -> CCCc1cocc1Cl	opening of the three-membered ring with hydrogen	-36.6	-28.7
Clc1cocc1Cc1ccccc1 + ClCl (chlorine) -> Clc1ccc(Cc2cocc2Cl)cc1 + Cl (hydrogen chloride)	chlorination of the aromatic ring	-30.0	-29.2
Clc1cocc1Cc1ccccc1 + C (methane) -> Cc1ccccc1 (toluene) + Cc1cocc1Cl	exchange of groups with methane	1.6	-1.7
Clc1cocc1Cl + ClCl (chlorine) -> Clc1coc(Cl)c1Cl + Cl (hydrogen chloride)	chlorination of the aromatic ring	-25.7	-25.7
Clc1cocc1Cl + O[N+](=O)[O-] (nitric acid) -> O=[N+]([O-])c1occ(Cl)c1Cl + O (water)	nitration of the aromatic ring with nitric acid	-21.4	-20.5
FC(F)(F)c1ccoc1 + O[N+](=O)[O-] (nitric acid) -> O=[N+]([O-])c1cc(C(F)(F)F)co1 + O (water)	nitration of the aromatic ring with nitric acid	-23.8	-22.5
FC(F)(F)c1ccoc1 + C (methane) -> Cc1ccoc1 + FC(F)F (fluoroform)	exchange of groups with methane	3.8	2.1
FC(F)(F)c1cocc1Br + O[N+](=O)[O-] (nitric acid) -> O=[N+]([O-])c1occ(Br)c1C(F)(F)F + O (water)	nitration of the aromatic ring with nitric acid	-16.7	-15.0
FC(F)(F)c1cocc1Br + C (methane) -> Cc1cocc1Br + FC(F)F (fluoroform)	exchange of groups with methane	1.9	-0.1
FC(F)(F)c1cocc1Cl + O[N+](=O)[O-] (nitric acid) -> O=[N+]([O-])c1occ(C(F)(F)F)c1Cl + O (water)	nitration of the aromatic ring with nitric acid	-20.2	-18.9
FC(F)(F)c1cocc1Cl + O[N+](=O)[O-] (nitric acid) -> O=[N+]([O-])c1occ(Cl)c1C(F)(F)F + O (water)	nitration of the aromatic ring with nitric acid	-16.8	-15.1
Fc1cocc1C(F)(F)F + ClCl (chlorine) -> Fc1c(C(F)(F)F)coc1Cl + Cl (hydrogen chloride)	chlorination of the aromatic ring	-24.4	-24.1
Fc1cocc1C(F)(F)F + O[N+](=O)[O-] (nitric acid) -> O=[N+]([O-])c1occ(F)c1C(F)(F)F + O (water)	nitration of the aromatic ring with nitric acid	-17.9	-16.2